## Computed effects of one substituent (isolated molecules, 298.15 K, ±0.5 kcal/mol)

### Bond dissociation enthalpy

substituent	molecule	product	bond dissociation enthalpy (kcal/mol)
formyl	CCOC(=O)C(N)C=O	CCOC(=O)[C](N)C=O + [H]	68.6
acetyl	CCOC(=O)C(N)C(C)=O	CCOC(=O)[C](N)C(C)=O + [H]	70.6
ethynyl	C#CC(N)C(=O)OCC	C#C[C](N)C(=O)OCC + [H]	71.7
cyano	CCOC(=O)C(N)C#N	CCOC(=O)[C](N)C#N + [H]	73.8
carboxy	CCOC(=O)C(N)C(=O)O	CCOC(=O)[C](N)C(=O)O + [H]	76.2
cyclopropyl	CCOC(=O)C(N)C1CC1	CCOC(=O)[C](N)C1CC1 + [H]	78.6
methyl	CCOC(=O)C(C)N	CCOC(=O)[C](C)N + [H]	79.2
benzyl	CCOC(=O)C(N)Cc1ccccc1	CCOC(=O)[C](N)Cc1ccccc1 + [H]	79.8
H	CCOC(=O)CN	CCOC(=O)[CH]N + [H]	81.0
tert-butyl	CCOC(=O)C(N)C(C)(C)C	CCOC(=O)[C](N)C(C)(C)C + [H]	81.5
nitro	CCOC(=O)C(N)[N+](=O)[O-]	CCOC(=O)[C](N)[N+](=O)[O-] + [H]	81.7
fluoro	CCOC(=O)C(N)F	CCOC(=O)[C](N)F + [H]	88.6

### Exchange of bromine for amino with N

substituent	molecule	product	reaction enthalpy (kcal/mol)
hydroxy	COCC(Br)CO	COCC(N)CO + Br	3.0
propynyl	CC#CCC(Br)COC	CC#CCC(N)COC + Br	3.0
dihydroxyboryl	COCC(Br)CB(O)O	COCC(N)CB(O)O + Br	3.4
carboxymethyl	COCC(Br)CCC(=O)O	COCC(N)CCC(=O)O + Br	3.5
H	COCC(C)Br	COCC(C)N + Br	4.0
4-aminophenyl	COCC(Br)Cc1ccc(N)cc1	COCC(N)Cc1ccc(N)cc1 + Br	4.5
2-hydroxyethyl	COCC(Br)CCCO	COCC(N)CCCO + Br	5.3

### Proton affinity

substituent	molecule	product	proton affinity (kcal/mol)
nitro	CSC(NC(=O)c1ccccc1)[N+](=O)[O-]	CSC(NC(=[OH+])c1ccccc1)[N+](=O)[O-]	207.7
cyano	CSC(C#N)NC(=O)c1ccccc1	CSC(C#N)NC(=[OH+])c1ccccc1	207.8
acetoxy	CSC(NC(=O)c1ccccc1)OC(C)=O	CSC(NC(=[OH+])c1ccccc1)OC(C)=O	216.6
hydroxy	CSC(O)NC(=O)c1ccccc1	CSC(O)NC(=[OH+])c1ccccc1	217.1
methylsulfonyl	CSC(NC(=O)c1ccccc1)S(C)(=O)=O	CSC(NC(=[OH+])c1ccccc1)S(C)(=O)=O	217.2
carboxy	CSC(NC(=O)c1ccccc1)C(=O)O	CSC(NC(=[OH+])c1ccccc1)C(=O)O	218.5
phenyl	CSC(NC(=O)c1ccccc1)c1ccccc1	CSC(NC(=[OH+])c1ccccc1)c1ccccc1	218.5
tert-butyl	CSC(NC(=O)c1ccccc1)C(C)(C)C	CSC(NC(=[OH+])c1ccccc1)C(C)(C)C	219.3
isopropyl	CSC(NC(=O)c1ccccc1)C(C)C	CSC(NC(=[OH+])c1ccccc1)C(C)C	220.1
methyl	CSC(C)NC(=O)c1ccccc1	CSC(C)NC(=[OH+])c1ccccc1	220.2
carbamoyl	CSC(NC(=O)c1ccccc1)C(N)=O	CSC(NC(=[OH+])c1ccccc1)C(N)=O	223.0
amino	CSC(N)NC(=O)c1ccccc1	CSC(N)NC(=[OH+])c1ccccc1	224.3